Bond dissociation enthalpy by substituent, computed (gas phase, 298.15 K, machine-learned potential, ±0.02 eV):

substituent: molecule, product, bond dissociation enthalpy (eV)
- dimethylamino: CC(=O)c1cc(N(C)C)ccn1, CC(=O)c1cc(N(C)C)c[c]n1 + [H], 4.660
- isopropyl: CC(=O)c1cc(C(C)C)ccn1, CC(=O)c1cc(C(C)C)c[c]n1 + [H], 4.663
- ethyl: CCc1ccnc(C(C)=O)c1, CCc1c[c]nc(C(C)=O)c1 + [H], 4.666
- benzyl: CC(=O)c1cc(Cc2ccccc2)ccn1, CC(=O)c1cc(Cc2ccccc2)c[c]n1 + [H], 4.667
- methyl: CC(=O)c1cc(C)ccn1, CC(=O)c1cc(C)c[c]n1 + [H], 4.668
- amino: CC(=O)c1cc(N)ccn1, CC(=O)c1cc(N)c[c]n1 + [H], 4.669
- aminomethyl: CC(=O)c1cc(CN)ccn1, CC(=O)c1cc(CN)c[c]n1 + [H], 4.670
- H: CC(=O)c1ccccn1, CC(=O)c1ccc[c]n1 + [H], 4.671
- hydroxymethyl: CC(=O)c1cc(CO)ccn1, CC(=O)c1cc(CO)c[c]n1 + [H], 4.673
- vinyl: C=Cc1ccnc(C(C)=O)c1, C=Cc1c[c]nc(C(C)=O)c1 + [H], 4.674
- phenyl: CC(=O)c1cc(-c2ccccc2)ccn1, CC(=O)c1cc(-c2ccccc2)c[c]n1 + [H], 4.675
- mercapto: CC(=O)c1cc(S)ccn1, CC(=O)c1cc(S)c[c]n1 + [H], 4.682
- methylthio: CSc1ccnc(C(C)=O)c1, CSc1c[c]nc(C(C)=O)c1 + [H], 4.684
- ethynyl: C#Cc1ccnc(C(C)=O)c1, C#Cc1c[c]nc(C(C)=O)c1 + [H], 4.687
- chloro: CC(=O)c1cc(Cl)ccn1, CC(=O)c1cc(Cl)c[c]n1 + [H], 4.688
- acetoxy: CC(=O)Oc1ccnc(C(C)=O)c1, CC(=O)Oc1c[c]nc(C(C)=O)c1 + [H], 4.692
- methoxy: COc1ccnc(C(C)=O)c1, COc1c[c]nc(C(C)=O)c1 + [H], 4.693
- fluoro: CC(=O)c1cc(F)ccn1, CC(=O)c1cc(F)c[c]n1 + [H], 4.696
- methylsulfonyl: CC(=O)c1cc(S(C)(=O)=O)ccn1, CC(=O)c1cc(S(C)(=O)=O)c[c]n1 + [H], 4.699
- formyl: CC(=O)c1cc(C=O)ccn1, CC(=O)c1cc(C=O)c[c]n1 + [H], 4.703

- dimethylphosphino: CP(C)C(=O)C(=O)c1ccncc1, CP(C)[C]=O + O=[C]c1ccncc1, 2.888
- propynyl: CC#CC(=O)C(=O)c1ccncc1, CC#C[C]=O + O=[C]c1ccncc1, 3.059
- H: O=CC(=O)c1ccncc1, [CH]=O + O=[C]c1ccncc1, 3.107
- aminomethyl: NCC(=O)C(=O)c1ccncc1, NC[C]=O + O=[C]c1ccncc1, 3.130
- cyclobutyl: O=C(C(=O)C1CCC1)c1ccncc1, O=[C]c1ccncc1 + O=[C]C1CCC1, 3.174
- cyclopropyl: O=C(C(=O)C1CC1)c1ccncc1, O=[C]c1ccncc1 + O=[C]C1CC1, 3.202
- amino: NC(=O)C(=O)c1ccncc1, N[C]=O + O=[C]c1ccncc1, 3.422